**Tautomers, calculated (isolated molecules, 298.15 K, ±2 kJ/mol)**

{"tautomer_a": "NCCOc1cccc(C(N)=O)c1", "tautomer_b": "N=C(O)c1cccc(OCCN)c1", "delta_h_a_to_b_kj_per_mol": 48.9, "delta_g_a_to_b_kj_per_mol": 49.9, "b_at_equilibrium": "<1"}
{"tautomer_a": "NCCOc1cccc(S)c1", "tautomer_b": "NCCOC1=CC=CC(=S)C1", "delta_h_a_to_b_kj_per_mol": 87.0, "delta_g_a_to_b_kj_per_mol": 88.0, "b_at_equilibrium": "<1"}